## Enthalpies of isomers (computed, gas phase, 298.15 K, ±0.3 kcal/mol)

### C6H6F3N

isomer: enthalpy above the lowest of these (kcal/mol)
- FC(F)(F)C1C=CNC=C1: 0.0
- FC(F)(F)N1C=CC=CC1: 6.7

### C12H13N5O2

- C=C/C(=N\c1ccc(O)c(CCO)c1)c1nnn[nH]1: 0.0
- C=C/C(=N/c1ccc(O)c(CCO)c1)c1nnn[nH]1: 2.0

### C16H21NSi

- C[Si](C)(C)[C@@H]1CCC=C[C@H]1c1ccc(C#N)cc1: 0.0
- C[Si](C)(C)[C@@H]1CCC=C[C@@H]1c1ccc(C#N)cc1: 1.1